# Calculated tautomers (gas phase, 298.15 K, ±0.3 kcal/mol)

tautomer A: tautomer B, ΔH (A to B) (kcal/mol), ΔG (A to B) (kcal/mol), B at equilibrium (%)
CC(=O)C(O)C=O: CC(O)=C(O)C=O, -1.2, -0.4, 68
CC(=O)C(O)C=O: CC(O)C(=O)C=O, 5.8, 5.8, <1
CC(=O)C(O)C=O: CC(=O)C(O)=CO, -2.6, -2.5, 98
CC(=O)C(O)C=O: C=C(O)C(O)C=O, 10.8, 11.6, <1